Enthalpies of isomers, calculated (gas phase, 298.15 K, ±0.5 kcal/mol)

C10H12N2O2S:

| isomer | relative enthalpy (kcal/mol) |
| --- | --- |
| CC(=O)NCNC(=O)c1cccc(S)c1 | 0.0 |
| CC(=O)Nc1cccc(C(=O)NCS)c1 | 1.9 |
| CC(=O)ONC(=S)NCc1ccccc1 | 47.2 |
| C=Cc1cc(C2CC2)nc(S(C)(=O)=O)n1 | 65.1 |

C16H21ClFN3O2S:

| isomer | relative enthalpy (kcal/mol) |
| --- | --- |
| CC(=O)[C@@H]1CC[C@@H](NC(=O)N(C)[C@@H]2C[C@](F)(Cl)Cc3ncsc32)C1 | 0.0 |
| CC(=O)[C@@H]1CC[C@@H](NC(=O)N(C)[C@H]2C[C@](F)(Cl)Cc3ncsc32)C1 | 0.4 |
| CC(=O)[C@@H]1CC[C@@H](NC(=O)N(C)[C@@H]2C[C@@](F)(Cl)Cc3ncsc32)C1 | 0.5 |
| CC(=O)[C@@H]1CC[C@@H](NC(=O)N(C)[C@H]2C[C@@](F)(Cl)Cc3ncsc32)C1 | 0.6 |

C8H15NOS:

| isomer | relative enthalpy (kcal/mol) |
| --- | --- |
| C=C(C)CN(C)C(=O)CSC | 0.0 |
| C=C(C)CC(=O)N(C)CSC | 0.0 |
| C=CCCC(=O)N(C)CSC | 3.1 |
| C=CCCN(C)C(=O)CSC | 3.6 |
| CN(CC1CCC1)C(=O)CS | 7.7 |
| C=C(C)CC(=O)SCN(C)C | 9.0 |
| CSCN(C)C(=O)CC1CC1 | 9.7 |
| CSCC(=O)N(C)CC1CC1 | 10.1 |
| C=CCCC(=O)SCN(C)C | 14.7 |
| CSCC(=O)/C=C/CN(C)C | 19.1 |
| CSC/C=C/C(=O)CN(C)C | 19.5 |
| C=C[C@@H](N/C=C\CCO)SC | 27.8 |